## Ladder of single atoms of C, C17, computed

Start (Å):
C 0.03 0.01 0.04
C -0.01 1.28 0.08
C 0.03 2.73 0.02
C 0.10 3.97 0.00
C 0.11 5.31 -0.07
C -0.01 6.61 -0.01
C -0.06 7.89 0.03
C 2.67 -0.05 -0.02
C 2.92 1.23 -0.08
C 2.66 2.63 -0.03
C 2.78 4.01 0.01
C 2.73 5.32 -0.05
C 2.86 6.57 0.03
C 2.72 7.89 -0.05
C 1.35 1.53 0.04
C 1.40 4.24 -0.08
C 1.52 6.80 0.15

Relaxed: C17
Energy released: 1421 kJ/mol, ±2%

* * *

## Spiral of single atoms of K, K28

Start (Å):
K (-3.09, -0.15, 0.08); K (-2.40, -3.02, -0.11); K (0.30, -4.68, -0.05); K (3.36, -3.96, 0.02); K (5.62, -1.81, 0.05); K (6.24, 1.27, -0.00); K (5.29, 4.19, 0.03); K (2.96, 6.51, -0.05); K (0.07, 7.55, 0.11); K (-3.01, 7.49, 0.02); K (-5.85, 6.07, 0.13); K (-7.92, 3.67, 0.01); K (-8.96, 0.67, -0.05); K (-9.11, -2.45, 0.05); K (-8.21, -5.62, -0.02); K (-6.18, -8.00, -0.01); K (-3.34, -9.67, 0.06); K (-0.43, -10.65, 0.01); K (2.64, -10.77, -0.03); K (5.74, -9.74, 0.03); K (8.39, -7.85, -0.00); K (10.45, -5.61, 0.01); K (11.84, -2.63, 0.03); K (12.36, 0.49, 0.04); K (12.03, 3.73, -0.06); K (10.97, 6.76, -0.02); K (9.08, 9.27, -0.04); K (6.92, 11.49, -0.01)

Relaxed: K28
Energy released: 400 kcal/mol, ±2%

Heated to 2200 K, 1.5 ps at each temperature: K24, K2 and 2 K

* * *

## Star of single atoms of S and Zn, Zn9S12

Start (Å):
S 0.04 8.30 -0.05
S -0.69 6.10 0.02
S -1.42 3.67 -0.01
S -2.24 1.41 0.03
Zn -3.03 -0.82 -0.04
S -3.67 -3.11 -0.02
Zn -4.44 -5.44 -0.03
S -2.18 -4.82 -0.05
S -0.14 -3.40 -0.01
S 1.71 -1.96 0.10
Zn 3.58 -0.61 0.05
Zn 5.63 1.06 -0.04
S 7.54 2.23 -0.07
Zn 3.61 2.52 -0.08
Zn 1.16 2.63 -0.02
Zn -3.64 2.58 0.03
Zn -6.05 2.35 0.07
S -5.72 0.95 -0.02
S 2.21 -4.74 0.01
S 4.23 -6.25 0.02
Zn 3.73 -3.08 0.07

Relaxed: Zn9S10 and S2
Energy released: 686 kcal/mol, ±2%

Heated to 2200 K, 1.5 ps at each temperature: Zn8S12 and Zn